Calculated molecules in contact (gas phase, best geometry found, against the relaxed molecules far apart, ±0.004 eV):

pair: interaction energy (eV); closest contact
CONC(N)=S with CN(C)C: -0.452; H···N 1.88 Å